Computed bond dissociation enthalpies (gas phase, 298.15 K, some bonds left out, ±0.02 eV):

FC(F)(F)N1C=CCC1:

{"bond": "C-N", "radicals_formed": "F[C](F)F + C1=C[N]CC1", "bond_dissociation_enthalpy_ev": 3.498}
{"bond": "C-H", "radicals_formed": "FC(F)(F)N1C=C[CH]C1 + [H]", "bond_dissociation_enthalpy_ev": 3.582}
{"bond": "C-H", "radicals_formed": "FC(F)(F)N1[CH]CC=C1 + [H]", "bond_dissociation_enthalpy_ev": 4.045}
{"bond": "C-H", "radicals_formed": "FC(F)(F)N1[C]=CCC1 + [H]", "bond_dissociation_enthalpy_ev": 5.102}
{"bond": "C-H", "radicals_formed": "FC(F)(F)N1C=[C]CC1 + [H]", "bond_dissociation_enthalpy_ev": 5.107}
{"bond": "C-F", "radicals_formed": "[F] + F[C](F)N1C=CCC1", "bond_dissociation_enthalpy_ev": 5.390}

FC(F)N1C=CCC1:

{"bond": "C-N", "radicals_formed": "F[CH]F + C1=C[N]CC1", "bond_dissociation_enthalpy_ev": 3.327}
{"bond": "C-H", "radicals_formed": "FC(F)N1C=C[CH]C1 + [H]", "bond_dissociation_enthalpy_ev": 3.556}
{"bond": "C-H", "radicals_formed": "FC(F)N1[CH]CC=C1 + [H]", "bond_dissociation_enthalpy_ev": 4.019}
{"bond": "C-H", "radicals_formed": "F[C](F)N1C=CCC1 + [H]", "bond_dissociation_enthalpy_ev": 4.312}
{"bond": "C-H", "radicals_formed": "FC(F)N1[C]=CCC1 + [H]", "bond_dissociation_enthalpy_ev": 5.059}
{"bond": "C-H", "radicals_formed": "FC(F)N1C=[C]CC1 + [H]", "bond_dissociation_enthalpy_ev": 5.103}
{"bond": "C-F", "radicals_formed": "[F] + F[CH]N1C=CCC1", "bond_dissociation_enthalpy_ev": 5.163}

N#CCN1C=CCC1:

{"bond": "C-N", "radicals_formed": "[CH2]C#N + C1=C[N]CC1", "bond_dissociation_enthalpy_ev": 2.474}
{"bond": "C-H", "radicals_formed": "N#C[CH]N1C=CCC1 + [H]", "bond_dissociation_enthalpy_ev": 3.488}
{"bond": "C-H", "radicals_formed": "N#CCN1C=C[CH]C1 + [H]", "bond_dissociation_enthalpy_ev": 3.565}
{"bond": "C-H", "radicals_formed": "N#CCN1[CH]CC=C1 + [H]", "bond_dissociation_enthalpy_ev": 3.978}
{"bond": "C-C", "radicals_formed": "[C]#N + [CH2]N1C=CCC1", "bond_dissociation_enthalpy_ev": 4.753}
{"bond": "C-H", "radicals_formed": "N#CCN1[C]=CCC1 + [H]", "bond_dissociation_enthalpy_ev": 5.045}
{"bond": "C-H", "radicals_formed": "N#CCN1C=[C]CC1 + [H]", "bond_dissociation_enthalpy_ev": 5.086}

N#CN1C=CCC1:

{"bond": "C-H", "radicals_formed": "N#CN1C=C[CH]C1 + [H]", "bond_dissociation_enthalpy_ev": 3.552}
{"bond": "C-H", "radicals_formed": "N#CN1[CH]CC=C1 + [H]", "bond_dissociation_enthalpy_ev": 4.003}
{"bond": "C-N", "radicals_formed": "[C]#N + C1=C[N]CC1", "bond_dissociation_enthalpy_ev": 4.062}
{"bond": "C-H", "radicals_formed": "N#CN1C=[C]CC1 + [H]", "bond_dissociation_enthalpy_ev": 5.117}
{"bond": "C-H", "radicals_formed": "N#CN1[C]=CCC1 + [H]", "bond_dissociation_enthalpy_ev": 5.144}

NC(=O)N1C=CCC1:

{"bond": "C-N", "radicals_formed": "N[C]=O + C1=C[N]CC1", "bond_dissociation_enthalpy_ev": 3.239}
{"bond": "C-H", "radicals_formed": "NC(=O)N1C=C[CH]C1 + [H]", "bond_dissociation_enthalpy_ev": 3.506}
{"bond": "C-H", "radicals_formed": "NC(=O)N1[CH]CC=C1 + [H]", "bond_dissociation_enthalpy_ev": 3.900}
{"bond": "C-N", "radicals_formed": "[NH2] + O=[C]N1C=CCC1", "bond_dissociation_enthalpy_ev": 4.170}
{"bond": "N-H", "radicals_formed": "[NH]C(=O)N1C=CCC1 + [H]", "bond_dissociation_enthalpy_ev": 4.603}
{"bond": "C-H", "radicals_formed": "NC(=O)N1[C]=CCC1 + [H]", "bond_dissociation_enthalpy_ev": 5.037}
{"bond": "C-H", "radicals_formed": "NC(=O)N1C=[C]CC1 + [H]", "bond_dissociation_enthalpy_ev": 5.114}

O=C(O)CN1C=CCC1:

{"bond": "C-N", "radicals_formed": "[CH2]C(=O)O + C1=C[N]CC1", "bond_dissociation_enthalpy_ev": 2.625}
{"bond": "C-H", "radicals_formed": "O=C(O)[CH]N1C=CCC1 + [H]", "bond_dissociation_enthalpy_ev": 3.380}
{"bond": "C-H", "radicals_formed": "O=C(O)CN1C=C[CH]C1 + [H]", "bond_dissociation_enthalpy_ev": 3.549}
{"bond": "C-C", "radicals_formed": "O=[C]O + [CH2]N1C=CCC1", "bond_dissociation_enthalpy_ev": 3.567}
{"bond": "C-H", "radicals_formed": "O=C(O)CN1[CH]CC=C1 + [H]", "bond_dissociation_enthalpy_ev": 3.963}
{"bond": "C-O", "radicals_formed": "O=[C]CN1C=CCC1 + [OH]", "bond_dissociation_enthalpy_ev": 4.680}
{"bond": "C-H", "radicals_formed": "O=C(O)CN1[C]=CCC1 + [H]", "bond_dissociation_enthalpy_ev": 5.038}
{"bond": "C-H", "radicals_formed": "O=C(O)CN1C=[C]CC1 + [H]", "bond_dissociation_enthalpy_ev": 5.091}